## Reaction thermochemistry, calculated (gas phase, 298.15 K, ±0.6 kcal/mol)

reaction: type; heat of reaction (kcal/mol); Gibbs energy of reaction (kcal/mol)
CC(C)CC(=O)OCN + chlorine (ClCl) → CC(C)(Cl)CC(=O)OCN + hydrogen chloride (Cl): chlorination of a saturated carbon; -32.3; -31.1
CC(C)CC(=O)OCN + methane (C) → CC(=O)OCN + isobutane (CC(C)C): exchange of groups with methane; 2.7; 0.5
CC(C)CC(=O)OCN + water (O) → CC(C)CC(=O)O + NCO: hydrolysis of the C(=O)-O bond; 3.7; 2.4
CC(C)CC(=O)OCN + chlorine (ClCl) → CC(CCl)CC(=O)OCN + hydrogen chloride (Cl): chlorination of a saturated carbon; -29.4; -28.6
CC(C)CC(=O)OCS + methane (C) → propane (CCC) + CCC(=O)OCS: exchange of groups with methane; 4.3; 2.1
CC(C)CC(=O)OCS + chlorine (ClCl) → CC(C)CC(=O)OC(S)Cl + hydrogen chloride (Cl): chlorination of a saturated carbon; -25.4; -24.8
CC(C)CC(=O)OCS + water (O) → CC(C)CC(=O)O + OCS: hydrolysis of the C(=O)-O bond; 3.2; 1.4
CC(C)CC(=O)OCS + chlorine (ClCl) → CC(C)C(Cl)C(=O)OCS + hydrogen chloride (Cl): chlorination of a saturated carbon; -25.7; -25.0
CC(C)COC(=O)CN + water (O) → CC(C)CO + glycine (NCC(=O)O): hydrolysis of the C(=O)-O bond; 4.8; 3.3
CC(C)COC(=O)CN + methane (C) → propane (CCC) + CCOC(=O)CN: exchange of groups with methane; 4.4; 2.4
CC(C)COC(=O)CN + chlorine (ClCl) → CC(CCl)COC(=O)CN + hydrogen chloride (Cl): chlorination of a saturated carbon; -27.9; -27.3
CC(C)COC(=O)CN + chlorine (ClCl) → CC(C)C(Cl)OC(=O)CN + hydrogen chloride (Cl): chlorination of a saturated carbon; -30.7; -29.9
CC(C)COC(=O)CS + methane (C) → ethane (CC) + CCCOC(=O)CS: exchange of groups with methane; 4.6; 3.5
CC(C)COC(=O)CS + chlorine (ClCl) → CC(C)(Cl)COC(=O)CS + hydrogen chloride (Cl): chlorination of a saturated carbon; -32.7; -31.5
CC(C)COC(=O)CS + water (O) → CC(C)CO + O=C(O)CS: hydrolysis of the C(=O)-O bond; 5.4; 3.5
CC(C)COC(=O)CS + chlorine (ClCl) → CC(C)COC(=O)C(S)Cl + hydrogen chloride (Cl): chlorination of a saturated carbon; -25.3; -24.5
CCC(=O)OCBr + hydrogen chloride (Cl) → CCC(=O)OCCl + hydrogen bromide (Br): exchange of bromine for chlorine; 0.4; 0.4
CCC(=O)OCBr + methane (C) → ethane (CC) + CC(=O)OCBr: exchange of groups with methane; 2.8; 1.6
CCC(=O)OCBr + chlorine (ClCl) → CCC(=O)OC(Cl)Br + hydrogen chloride (Cl): chlorination of a saturated carbon; -26.9; -26.2
CCC(=O)OCBr + methane (C) → propane (CCC) + O=COCBr: exchange of groups with methane; 10.7; 9.5
CCC(=O)OCBr + chlorine (ClCl) → O=C(CCCl)OCBr + hydrogen chloride (Cl): chlorination of a saturated carbon; -29.1; -27.8
CCC(=O)OCBr + ammonia (N) → CCC(=O)OCN + hydrogen bromide (Br): exchange of bromine for amino; -4.1; -3.4
CCC(=O)OCBr + water (O) → propionic acid (CCC(=O)O) + OCBr: hydrolysis of the C(=O)-O bond; -1.1; -2.3
CCC(=O)OCC(=O)O + methane (C) → acetic acid (CC(=O)O) + CCC(=O)OC: exchange of groups with methane; 1.5; -1.4
CCC(=O)OCC(=O)O + chlorine (ClCl) → CC(Cl)C(=O)OCC(=O)O + hydrogen chloride (Cl): chlorination of a saturated carbon; -26.1; -25.2
CCC(=O)OCC(=O)O → CCC(=O)OC + carbon dioxide (O=C=O): loss of carbon dioxide; -7.6; -18.5
CCC(=O)OCC(=O)O + methane (C) → ethane (CC) + CC(=O)OCC(=O)O: exchange of groups with methane; 2.9; 1.6
CCC(=O)OCC(=O)O + chlorine (ClCl) → O=C(O)COC(=O)CCCl + hydrogen chloride (Cl): chlorination of a saturated carbon; -27.4; -26.8
CCC(=O)OCC(=O)O + methylamine (CN) → CCC(=O)OCC(=O)NC + water (O): condensation of the acid with methylamine; -7.9; -7.7
CCC(=O)OCC(=O)O + water (O) → propionic acid (CCC(=O)O) + O=C(O)CO: hydrolysis of the C(=O)-O bond; 1.3; -0.3
CCC(=O)OCC(=O)O + methanol (CO) → CCC(=O)OCC(=O)OC + water (O): esterification with methanol; -5.2; -3.9
CCC(=O)OCC(N)=O + chlorine (ClCl) → CC(Cl)C(=O)OCC(N)=O + hydrogen chloride (Cl): chlorination of a saturated carbon; -27.1; -25.7
CCC(=O)OCC(N)=O + methane (C) → ethane (CC) + CC(=O)OCC(N)=O: exchange of groups with methane; 2.9; 1.6
CCC(=O)OCC(N)=O + chlorine (ClCl) → CCC(=O)OC(Cl)C(N)=O + hydrogen chloride (Cl): chlorination of a saturated carbon; -26.4; -25.6
CCC(=O)OCC(N)=O + water (O) → propionic acid (CCC(=O)O) + NC(=O)CO: hydrolysis of the C(=O)-O bond; 1.6; 0.1
CCC(=O)OCC(N)=O + water (O) → CCC(=O)OCC(=O)O + ammonia (N): hydrolysis of the C(=O)-N bond; 2.1; 2.8
CCC(=O)OCCCl + chlorine (ClCl) → CCC(=O)OC(Cl)CCl + hydrogen chloride (Cl): chlorination of a saturated carbon; -30.0; -29.5
CCC(=O)OCCCl + water (O) → propionic acid (CCC(=O)O) + OCCCl: hydrolysis of the C(=O)-O bond; 2.2; 0.8
CCC(=O)OCCCl → C=COC(=O)CC + hydrogen chloride (Cl): loss of hydrogen chloride; 13.5; 2.7
CCC(=O)OCCCl + methane (C) → propane (CCC) + O=COCCCl: exchange of groups with methane; 10.4; 9.0
CCC(=O)OCCCl + chlorine (ClCl) → CC(Cl)C(=O)OCCCl + hydrogen chloride (Cl): chlorination of a saturated carbon; -26.3; -25.5
CCC(=O)OCCCl + water (O) → CCC(=O)OCCO + hydrogen chloride (Cl): exchange of chlorine for hydroxyl; 4.5; 5.3
CCC(=O)OCCCl + methane (C) → CCOC(=O)CC + chloromethane (CCl): exchange of groups with methane; 2.9; 1.3